**Computed enthalpies of isomers (gas phase, 298.15 K)**

C17H26N4O2 (±1 kcal/mol):

isomer,relative enthalpy (kcal/mol)
NC(=O)[C@@H]1CCC[C@]2(/C=N/O)CC[C@@H](CCc3cnc[nH]3)C[C@@H]12,0.0
C[C@@H](CNc1cc2c(cn1)COCN2)N1COC[C@H]2CCC[C@H]21,11.5
C#C[C@@]1(CC(=O)O[C@@H]2CCCCNC2)CC[C@@H](NN)C[C@H]1C#N,52.7
C[C@@H]([C@@H]1CC[C@H]2CCCN(/C=C/c3c[nH]cn3)[C@H]2CC1)[N+](=O)[O-],57.0
OCN1CN[C@@H]2[C@H](NO)[C@@H](NC[C@@H]3Cc4ccccc43)CC[C@@H]21,66.7
C#C[C@@H]1ON(CO)CC[C@@]2(C[C@H](N)c3cnc[nH]3)CCCC[C@H]12,75.3
c1cc(OCC[C@@]2(O[C@@H]3CCCC[C@@H]4CC[C@H]43)CCN2)nnn1,78.9
CO[C@@H](C[C@H]1CCc2cnnnc21)[C@@H](C)[C@@]1(C)C[C@@H]1C/C=N/O,95.8

C8H12O4 (±0.5 kcal/mol):

isomer,relative enthalpy (kcal/mol)
C=C[C@@H](CO)OC(=O)CC(C)=O,0.0
C=C[C@@H](C=O)OC(=O)CCCO,9.0
C=C[C@@H](OC(=O)COC)C(C)=O,15.2
C=C[C@@H](OC)OC(=O)C[C@@H]1CO1,36.6
C=C[C@@H](OC(=O)COC)[C@H]1CO1,44.5

C20H19NO2 (±0.3 kcal/mol):

isomer,relative enthalpy (kcal/mol)
C[C@@H]1C[C@H]1OC(=O)c1c(/C=C/c2ccccc2)ccc2c1CN2,0.0
C[C@@H]1C[C@@H]1OC(=O)c1c(/C=C/c2ccccc2)ccc2c1CN2,0.2
C[C@@H]1C[C@@H]1OC(=O)c1c(/C=C\c2ccccc2)ccc2c1CN2,2.6
C[C@@H]1C[C@H]1OC(=O)c1c(/C=C\c2ccccc2)ccc2c1CN2,2.9